**Bond strengths, computed (isolated molecules, 298.15 K, from a machine-learned potential, ±1.9 kJ/mol)**

CN(C)CC(F)[SiH3]

bond: radicals formed; bond dissociation enthalpy (kJ/mol)
C-N: [CH3] + C[N]CC(F)[SiH3]; 333
C-N: C[N]C + [CH2]C(F)[SiH3]; 330
C-C: [CH2]N(C)C + F[CH][SiH3]; 327
C-F: CN(C)C[CH][SiH3] + [F]; 440
C-Si: CN(C)C[CH]F + [SiH3]; 344
C-H: [CH2]N(C)CC(F)[SiH3] + [H]; 391
C-H: CN(C)[CH]C(F)[SiH3] + [H]; 375
C-H: CN(C)C[C](F)[SiH3] + [H]; 391
Si-H: CN(C)CC(F)[SiH2] + [H]; 387

N#CC(N)(CS)C(=O)O

C-C: [C]#N + N[C](CS)C(=O)O; 392
C-N: N#C[C](CS)C(=O)O + [NH2]; 309
C-C: N#C[C](N)C(=O)O + [CH2]S; 244
C-S: [CH2]C(N)(C#N)C(=O)O + [SH]; 325
C-C: N#C[C](N)CS + O=[C]O; 296
C-O: N#CC(N)([C]=O)CS + [OH]; 459
N-H: N#CC([NH])(CS)C(=O)O + [H]; 437
C-H: N#CC(N)([CH]S)C(=O)O + [H]; 395
S-H: N#CC(N)(C[S])C(=O)O + [H]; 371
O-H: N#CC(N)(CS)C([O])=O + [H]; 468